Proton affinities (computed, isolated molecules, 298.15 K, ±0.02 eV):

**CC(=O)OC(C)CCS**

{"ion_formed": "CC(=[OH+])OC(C)CCS", "atom": "O", "proton_affinity_ev": 8.792}
{"ion_formed": "CC(=O)[OH+]C(C)CCS", "atom": "O", "proton_affinity_ev": 8.377}
{"ion_formed": "CC(=O)OC(C)CC[SH2+]", "atom": "S", "proton_affinity_ev": 8.355}

**CC(=O)OCCC(C)F**

{"ion_formed": "CC(=[OH+])OCCC(C)F", "atom": "O", "proton_affinity_ev": 8.775}
{"ion_formed": "CC(=O)[OH+]CCC(C)F", "atom": "O", "proton_affinity_ev": 8.117}

**CC(=O)OCCC(C)N**

{"ion_formed": "CC(=O)OCCC(C)[NH3+]", "atom": "N", "proton_affinity_ev": 10.022}

**CC(=O)OCCC(C)S**

{"ion_formed": "CC(=[OH+])OCCC(C)S", "atom": "O", "proton_affinity_ev": 8.884}
{"ion_formed": "CC(=O)OCCC(C)[SH2+]", "atom": "S", "proton_affinity_ev": 8.458}
{"ion_formed": "CC(=O)[OH+]CCC(C)S", "atom": "O", "proton_affinity_ev": 8.269}

**CC(Br)CCC#N**

{"ion_formed": "CC(Br)CCC#[NH+]", "atom": "N", "proton_affinity_ev": 8.309}

**CC(Br)CCC=O**

{"ion_formed": "CC(Br)CCC=[OH+]", "atom": "O", "proton_affinity_ev": 8.479}

**CC(Br)CCN(C)C**

{"ion_formed": "CC(Br)CC[NH+](C)C", "atom": "N", "proton_affinity_ev": 10.086}

**CC(C#N)CCBr**

{"ion_formed": "CC(C#[NH+])CCBr", "atom": "N", "proton_affinity_ev": 8.332}

**CC(C#N)CCC#N**

{"ion_formed": "CC(C#[NH+])CCC#N", "atom": "N", "proton_affinity_ev": 8.268}
{"ion_formed": "CC(C#N)CCC#[NH+]", "atom": "N", "proton_affinity_ev": 8.243}

**CC(C#N)CCC(N)=O**

{"ion_formed": "CC(C#N)CCC(N)=[OH+]", "atom": "O", "proton_affinity_ev": 9.181}
{"ion_formed": "CC(C#[NH+])CCC(N)=O", "atom": "N", "proton_affinity_ev": 8.626}

**CC(C#N)CCC1CC1**

{"ion_formed": "CC(C#[NH+])CCC1CC1", "atom": "N", "proton_affinity_ev": 8.477}